**Calculated electron affinities of radicals (isolated molecules, 298.15 K, from a machine-learned potential, ±1.8 kJ/mol)**

{"radical": "CC(C)([NH])CF", "anion": "CC(C)([NH-])CF", "electron_affinity_kj_per_mol": 119}
{"radical": "CC(C)([NH])CC(F)(F)F", "anion": "CC(C)([NH-])CC(F)(F)F", "electron_affinity_kj_per_mol": 124}
{"radical": "CC(C)(N)[CH]C(N)=O", "anion": "CC(C)(N)[CH-]C(N)=O", "electron_affinity_kj_per_mol": 164}
{"radical": "CC(C)(F)C[O]", "anion": "CC(C)(F)C[O-]", "electron_affinity_kj_per_mol": 207}
{"radical": "CC(C)(N)CC[O]", "anion": "CC(C)(N)CC[O-]", "electron_affinity_kj_per_mol": 212}
{"radical": "CC(C)(F)C[S]", "anion": "CC(C)(F)C[S-]", "electron_affinity_kj_per_mol": 223}
{"radical": "CC(C)(N)CC([NH])=O", "anion": "CC(C)(N)CC([NH-])=O", "electron_affinity_kj_per_mol": 296}